**Bond strengths, computed (isolated molecules, 298.15 K, some bonds left out, from a machine-learned potential, ±1.8 kJ/mol)**

**CNc1ccoc1**

| bond | radicals formed | bond dissociation enthalpy (kJ/mol) |
| --- | --- | --- |
| C-N | [CH3] + [NH]c1ccoc1 | 290 |
| N-H | C[N]c1ccoc1 + [H] | 357 |
| C-H | [CH2]Nc1ccoc1 + [H] | 387 |
| C-N | C[NH] + [c]1ccoc1 | 436 |
| C-H | CNc1c[c]oc1 + [H] | 499 |
| C-H | CNc1[c]coc1 + [H] | 502 |
| C-H | CNc1[c]occ1 + [H] | 503 |

**CNc1ccsc1**

| bond | radicals formed | bond dissociation enthalpy (kJ/mol) |
| --- | --- | --- |
| C-N | [CH3] + [NH]c1ccsc1 | 294 |
| N-H | C[N]c1ccsc1 + [H] | 360 |
| C-H | [CH2]Nc1ccsc1 + [H] | 385 |
| C-N | C[NH] + [c]1ccsc1 | 425 |
| C-H | CNc1[c]csc1 + [H] | 483 |
| C-H | CNc1c[c]sc1 + [H] | 491 |
| C-H | CNc1[c]scc1 + [H] | 496 |

**CNc1ccsn1**

| bond | radicals formed | bond dissociation enthalpy (kJ/mol) |
| --- | --- | --- |
| C-N | [CH3] + [NH]c1ccsn1 | 313 |
| N-H | C[N]c1ccsn1 + [H] | 378 |
| C-H | [CH2]Nc1ccsn1 + [H] | 387 |
| C-N | C[NH] + [c]1ccsn1 | 431 |
| C-H | CNc1[c]csn1 + [H] | 486 |
| C-H | CNc1c[c]sn1 + [H] | 487 |

**CNc1cn[nH]n1**

| bond | radicals formed | bond dissociation enthalpy (kJ/mol) |
| --- | --- | --- |
| C-N | [CH3] + [NH]c1cn[nH]n1 | 305 |
| N-H | C[N]c1cn[nH]n1 + [H] | 370 |
| N-H | CNC1=N[N]N=C1 + [H] | 387 |
| C-H | [CH2]Nc1cn[nH]n1 + [H] | 388 |
| C-N | C[NH] + [c]1cn[nH]n1 | 449 |
| C-H | CNc1[c]n[nH]n1 + [H] | 501 |

**CNc1cnc[nH]1**

| bond | radicals formed | bond dissociation enthalpy (kJ/mol) |
| --- | --- | --- |
| C-N | [CH3] + [NH]c1cnc[nH]1 | 256 |
| N-H | CNC1=CN=C[N]1 + [H] | 325 |
| N-H | C[N]c1cnc[nH]1 + [H] | 328 |
| C-H | [CH2]Nc1cnc[nH]1 + [H] | 389 |
| C-N | C[NH] + [c]1cnc[nH]1 | 439 |
| C-H | CNc1cn[c][nH]1 + [H] | 485 |
| C-H | CNc1[c]nc[nH]1 + [H] | 492 |

**CNc1cnccn1**

| bond | radicals formed | bond dissociation enthalpy (kJ/mol) |
| --- | --- | --- |
| C-N | [CH3] + [NH]c1cnccn1 | 321 |
| C-H | [CH2]Nc1cnccn1 + [H] | 385 |
| N-H | C[N]c1cnccn1 + [H] | 386 |
| C-N | C[NH] + [c]1cnccn1 | 426 |
| C-H | CNc1cnc[c]n1 + [H] | 450 |
| C-H | CNc1cn[c]cn1 + [H] | 458 |

**CNc1cncnc1**

| bond | radicals formed | bond dissociation enthalpy (kJ/mol) |
| --- | --- | --- |
| C-N | [CH3] + [NH]c1cncnc1 | 308 |
| N-H | C[N]c1cncnc1 + [H] | 375 |
| C-H | [CH2]Nc1cncnc1 + [H] | 385 |
| C-N | C[NH] + [c]1cncnc1 | 424 |
| C-H | CNc1[c]ncnc1 + [H] | 440 |
| C-H | CNc1cn[c]nc1 + [H] | 460 |

**CNc1cnn[nH]1**

| bond | radicals formed | bond dissociation enthalpy (kJ/mol) |
| --- | --- | --- |
| C-N | [CH3] + [NH]c1cnn[nH]1 | 282 |
| N-H | C[N]c1cnn[nH]1 + [H] | 350 |
| N-H | CNC1=CN=N[N]1 + [H] | 363 |
| C-H | [CH2]Nc1cnn[nH]1 + [H] | 390 |
| C-N | C[NH] + [c]1cnn[nH]1 | 446 |
| C-H | CNc1[c]nn[nH]1 + [H] | 502 |